**Bonds broken and formed, computed (isolated molecules, 298.15 K, bond dissociation enthalpies in kJ/mol, machine-learned potential, ±1.9 kJ/mol)**

S=CBr + F (hydrogen fluoride) → FC=S + Br (hydrogen bromide): ΔH 10.3 kJ/mol
  broken: C-Br in S=CBr 271.1, F-H in F (hydrogen fluoride) 570.3
  formed: C-F in FC=S 466.4, Br-H in Br (hydrogen bromide) 364.7

S=CCc1ccccc1 + ClCl (chlorine) → S=CCCl + Clc1ccccc1 (chlorobenzene): ΔH -78.1 kJ/mol
  broken: C-C in S=CCc1ccccc1 347.1, Cl-Cl in ClCl (chlorine) 242.0
  formed: C-Cl in S=CCCl 261.8, C-Cl in Clc1ccccc1 (chlorobenzene) 405.4

S=CCl + [H][H] (hydrogen) → C=S + Cl (hydrogen chloride): ΔH -48.0 kJ/mol
  broken: C-Cl in S=CCl 332.5, H-H in [H][H] (hydrogen) 435.4
  formed: C-H in C=S 384.8, Cl-H in Cl (hydrogen chloride) 431.1

S=Cc1ccccc1 + ClCl (chlorine) → S=Cc1ccc(Cl)cc1 + Cl (hydrogen chloride): ΔH -122.4 kJ/mol
  broken: C-H in S=Cc1ccccc1 472.2, Cl-Cl in ClCl (chlorine) 242.0
  formed: C-Cl in S=Cc1ccc(Cl)cc1 405.5, H-Cl in Cl (hydrogen chloride) 431.1

S=Cc1ccco1 + F (hydrogen fluoride) → FC=S + c1ccoc1 (furan): ΔH 68.7 kJ/mol
  broken: C-C in S=Cc1ccco1 466.5, F-H in F (hydrogen fluoride) 570.3
  formed: C-F in FC=S 466.4, C-H in c1ccoc1 (furan) 501.7